# Vibrations (computed, isolated molecules, harmonic)

## C=C[C@@H](O/C=C\C(=C)C)C(=O)O, C9H12O3

Harmonic vibrations (cm^-1): 30, 40, 55, 71, 96, 119, 207, 227, 254, 281, 324, 343, 356, 429, 473, 553, 569, 586, 606, 662, 713, 727, 767, 802, 831, 897, 927, 940, 957, 977, 1006, 1013, 1023, 1055, 1074, 1116, 1147, 1214, 1280, 1289, 1320, 1331, 1348, 1400, 1413, 1438, 1447, 1460, 1488, 1505, 1655, 1695, 1710, 1839, 3001, 3044, 3115, 3131, 3140, 3145, 3164, 3180, 3189, 3236, 3262, 3768
Zero-point energy: 511.2 kJ/mol
Entropy at 298.15 K (vibrations below 60 cm^-1 counted as 60): 476.1 J/(mol K)
Rotational constants (GHz): 1.527, 0.555, 0.488

## C=C[C@@H](O/C=C/C(=C)C)C(=O)OC, C10H14O3

Harmonic vibrations (cm^-1): 42, 48, 51, 76, 113, 133, 152, 186, 195, 211, 216, 227, 288, 297, 351, 407, 449, 488, 518, 572, 592, 663, 705, 715, 802, 848, 876, 885, 896, 954, 961, 986, 1006, 1008, 1021, 1051, 1067, 1068, 1149, 1185, 1218, 1225, 1302, 1311, 1321, 1334, 1353, 1369, 1371, 1416, 1448, 1451, 1480, 1491, 1497, 1506, 1508, 1657, 1693, 1702, 1791, 3033, 3036, 3067, 3094, 3133, 3146, 3150, 3164, 3177, 3182, 3185, 3219, 3238, 3261
Zero-point energy: 586.1 kJ/mol
Entropy at 298.15 K (vibrations below 60 cm^-1 counted as 60): 505.5 J/(mol K)
Rotational constants (GHz): 1.100, 0.490, 0.403

## C=C[C@@H](O/C=C\C(=C)C)C(=O)OC, C10H14O3

Harmonic vibrations (cm^-1): 28, 38, 50, 70, 81, 115, 143, 158, 188, 241, 253, 255, 316, 336, 340, 363, 426, 467, 571, 582, 599, 678, 712, 751, 794, 806, 831, 896, 932, 939, 956, 978, 1003, 1010, 1016, 1039, 1055, 1074, 1118, 1186, 1194, 1219, 1240, 1289, 1310, 1319, 1332, 1385, 1412, 1438, 1446, 1460, 1479, 1487, 1497, 1505, 1509, 1655, 1695, 1708, 1819, 3003, 3044, 3068, 3116, 3131, 3138, 3146, 3152, 3163, 3180, 3184, 3187, 3236, 3260
Zero-point energy: 585.0 kJ/mol
Entropy at 298.15 K (vibrations below 60 cm^-1 counted as 60): 508.5 J/(mol K)
Rotational constants (GHz): 1.209, 0.468, 0.396

## C=C[C@@H](O/C=C/C(=C)C)C(F)F, C9H12F2O

Harmonic vibrations (cm^-1): 27, 37, 63, 90, 110, 150, 183, 214, 222, 237, 294, 344, 364, 406, 450, 512, 513, 538, 581, 636, 681, 713, 841, 863, 894, 942, 964, 993, 1009, 1011, 1023, 1053, 1067, 1099, 1119, 1153, 1161, 1218, 1279, 1292, 1324, 1346, 1358, 1368, 1395, 1417, 1433, 1448, 1452, 1492, 1507, 1663, 1698, 1711, 3019, 3032, 3093, 3114, 3133, 3148, 3164, 3175, 3188, 3189, 3239, 3261
Zero-point energy: 506.7 kJ/mol
Entropy at 298.15 K (vibrations below 60 cm^-1 counted as 60): 478.7 J/(mol K)
Rotational constants (GHz): 1.554, 0.438, 0.367

## C=C[C@@H](O/C=C\C(=C)C)C(F)F, C9H12F2O

Harmonic vibrations (cm^-1): 17, 40, 71, 82, 89, 110, 201, 237, 238, 295, 302, 336, 363, 421, 455, 474, 562, 574, 621, 667, 707, 774, 792, 824, 896, 934, 962, 964, 980, 1015, 1023, 1053, 1071, 1086, 1127, 1135, 1174, 1191, 1290, 1303, 1320, 1332, 1356, 1390, 1411, 1435, 1442, 1452, 1462, 1488, 1503, 1654, 1693, 1708, 3017, 3044, 3112, 3113, 3132, 3147, 3159, 3164, 3183, 3187, 3238, 3254
Zero-point energy: 507.5 kJ/mol
Entropy at 298.15 K (vibrations below 60 cm^-1 counted as 60): 477.0 J/(mol K)
Rotational constants (GHz): 1.599, 0.478, 0.417

## C=C[C@@H](O/C=C/C(=C)C)C1CCC1, C12H18O

Harmonic vibrations (cm^-1): 38, 46, 73, 82, 84, 132, 159, 180, 206, 224, 242, 280, 322, 391, 419, 452, 455, 508, 522, 605, 638, 698, 712, 785, 820, 843, 878, 887, 909, 924, 938, 944, 958, 965, 996, 997, 1010, 1019, 1049, 1067, 1070, 1109, 1168, 1197, 1207, 1212, 1241, 1258, 1261, 1272, 1289, 1300, 1313, 1320, 1338, 1356, 1369, 1406, 1416, 1448, 1462, 1483, 1490, 1491, 1507, 1517, 1656, 1692, 1695, 3010, 3033, 3054, 3057, 3066, 3070, 3094, 3119, 3126, 3131, 3137, 3139, 3145, 3158, 3202, 3205, 3235, 3235
Zero-point energy: 713.1 kJ/mol
Entropy at 298.15 K (vibrations below 60 cm^-1 counted as 60): 499.5 J/(mol K)
Rotational constants (GHz): 1.516, 0.366, 0.327